Relaxed molecules: computed positions (nm); atoms in the order of the SMILES, hydrogens last

**C[S@](=O)C[C@](N)(O)C#N**

atom x y z
C1 0.1410 -0.1894 -0.0465
S2 0.1810 -0.0151 -0.0385
O3 0.2030 0.0170 0.1058
C4 0.0195 0.0559 -0.0844
C5 -0.0810 0.0756 0.0303
N6 -0.1965 0.1406 -0.0255
O7 -0.0255 0.1523 0.1334
C8 -0.1273 -0.0558 0.0831
N9 -0.1623 -0.1578 0.1247
H10 0.0596 -0.2139 0.0211
H11 0.2318 -0.2412 -0.0168
H12 0.1162 -0.2145 -0.1496
H13 -0.0233 -0.0046 -0.1641
H14 0.0420 0.1553 -0.1233
H15 -0.2693 0.1460 0.0446
H16 -0.1707 0.2357 -0.0490
H17 0.0618 0.1139 0.1546

Double bond: S2=O3
Triple bond: C8#N9

**O=[N+]([O-])c1ccc(-c2ccnc(Cl)n2)cc1**

atom x y z
O1 0.2741 -0.4017 -0.0439
N2 0.1895 -0.3556 -0.1190
O3 0.1554 -0.4056 -0.2251
C4 0.1237 -0.2306 -0.0785
C5 0.0306 -0.1733 -0.1638
C6 -0.0308 -0.0552 -0.1251
C7 -0.0003 0.0035 -0.0021
C8 -0.0688 0.1286 0.0374
C9 -0.0784 0.1710 0.1698
C10 -0.1450 0.2902 0.1931
N11 -0.1994 0.3630 0.0953
C12 -0.1852 0.3119 -0.0261
Cl13 -0.2560 0.4022 -0.1545
N14 -0.1238 0.2003 -0.0616
C15 0.0942 -0.0566 0.0814
C16 0.1573 -0.1742 0.0435
H17 0.0078 -0.2210 -0.2577
H18 -0.1031 -0.0074 -0.1893
H19 -0.0379 0.1136 0.2516
H20 -0.1562 0.3293 0.2933
H21 0.1210 -0.0108 0.1755
H22 0.2312 -0.2216 0.1059

Double bond: O1=N2
Aromatic bonds: C4:C5, C4:C16, C5:C6, C6:C7, C7:C15, C8:C9, C8:N14, C9:C10, C10:N11, N11:C12, C12:N14, C15:C16